## Calculated deprotonation enthalpies (gas phase, 298.15 K, ±0.02 eV)

### CC(=O)NC(C)CC1CC1

ion formed,atom,deprotonation enthalpy (eV)
CC(=O)[N-]C(C)CC1CC1,N,15.534
[CH2-]C(=O)NC(C)CC1CC1,C,16.279

### OCc1ccc(Br)cc1Cl

ion formed,atom,deprotonation enthalpy (eV)
[O-]Cc1ccc(Br)cc1Cl,O,15.626

### CC(=O)n1ccnc1

ion formed,atom,deprotonation enthalpy (eV)
[CH2-]C(=O)n1ccnc1,C,15.303

### C#CNC(C)C(=O)O

ion formed,atom,deprotonation enthalpy (eV)
C#CNC(C)C(=O)[O-],O,14.397
C#C[N-]C(C)C(=O)O,N,14.738
C#CN[C-](C)C(=O)O,C,15.675
[C-]#CNC(C)C(=O)O,C,15.797

### O=CCC(=O)CC1CC1

ion formed,atom,deprotonation enthalpy (eV)
O=C[CH-]C(=O)CC1CC1,C,14.562
O=CCC(=O)[CH-]C1CC1,C,15.337

### CC(=O)c1coc(F)n1

ion formed,atom,deprotonation enthalpy (eV)
[CH2-]C(=O)c1coc(F)n1,C,15.495

### NCc1ccc2cc(O)oc2c1

ion formed,atom,deprotonation enthalpy (eV)
NCc1ccc2cc([O-])oc2c1,O,14.147
[NH-]Cc1ccc2cc(O)oc2c1,N,16.877

### C#CCNC(=O)NCC#N

ion formed,atom,deprotonation enthalpy (eV)
C#CCNC(=O)[N-]CC#N,N,14.802
C#CC[N-]C(=O)NCC#N,N,14.906
C#CCNC(=O)N[CH-]C#N,C,15.299
[C-]#CCNC(=O)NCC#N,C,15.511

### O=CCCCOC(F)(F)F

ion formed,atom,deprotonation enthalpy (eV)
O=C[CH-]CCOC(F)(F)F,C,15.348

### NNc1n[nH]c(F)n1

ion formed,atom,deprotonation enthalpy (eV)
NNc1n[n-]c(F)n1,N,14.487
N[N-]c1n[nH]c(F)n1,N,15.723
[NH-]Nc1n[nH]c(F)n1,N,16.657